Computed conformers of CC(C)(C)c1cc(-c2ccccc2)nc(C#N)n1 (isolated molecules, atoms numbered as in the SMILES, hydrogens last, machine-learned potential, ±0.1 kcal/mol):

conformer	shape	energy above the lowest (kcal/mol)
1	C1-C2-C5-C6 -1°; C6-C7-C8-C9 159°	0.00
2	C1-C2-C5-C6 -63°; C6-C7-C8-C9 158°	0.99